Deprotonation enthalpies of C=CCCC(=NC)c1ccc(N)cc1 (computed, isolated molecules, 298.15 K, machine-learned potential, ±0.03 eV)

| ion formed | atom | deprotonation enthalpy (eV) |
| --- | --- | --- |
| C=CCCC(=NC)c1ccc([NH-])cc1 | N | 15.510 |